**Reaction thermochemistry, calculated (isolated molecules, 298.15 K, from a machine-learned potential, ±3 kJ/mol)**

reaction,type,heat of reaction (kJ/mol),ΔG (kJ/mol),log10 K
O=C(C=CO)CCCl ⇌ C=CC(=O)C=CO + Cl,loss of hydrogen chloride,57,15,-2.7
O=C(C=CO)CCCl + ClCl ⇌ O=C(C=CO)C(Cl)CCl + Cl,chlorination of a saturated carbon,-110,-106,18.6
COC(=O)CC(O)CN + O ⇌ CO + NCC(O)CC(=O)O,hydrolysis of the C(=O)-O bond,21,16,-2.7
COC(=O)CC(O)CN + C ⇌ CCC(O)CN + COC=O,exchange of groups with methane,43,34,-5.9
CSC1CC1=O + ClCl ⇌ CSC1(Cl)CC1=O + Cl,chlorination of a saturated carbon,-115,-112,19.7
CSC1CC1=O + NO ⇌ CSC1CC1=NO + O,oxime formation,-51,-45,7.9
COOCC(=O)CCN + NO ⇌ COOCC(CCN)=NO + O,oxime formation,-40,-32,5.6
COOCC(=O)CCN + ClCl ⇌ COOCC(=O)CC(N)Cl + Cl,chlorination of a saturated carbon,-143,-140,24.5
O=CC1CC(F)C(=O)O1 + C#N ⇌ N#CC(O)C1CC(F)C(=O)O1,addition of hydrogen cyanide to the carbonyl group,-66,-18,3.2
O=CC1CC(F)C(=O)O1 + C ⇌ C=O + CC1CC(F)C(=O)O1,exchange of groups with methane,22,18,-3.2
CP(C)CS(C)=O + ClCl ⇌ CP(CCl)CS(C)=O + Cl,chlorination of a saturated carbon,-114,-111,19.5
CP(C)CS(C)=O + ClCl ⇌ CP(C)CS(=O)CCl + Cl,chlorination of a saturated carbon,-104,-103,18.0